## Conformers of CC(=O)NC/C=N\CC(=O)O, computed (gas phase, atoms numbered as in the SMILES, hydrogens last, ±0.4 kJ/mol)

| conformer | shape | ΔE (kJ/mol) |
| --- | --- | --- |
| 1 | C1-C2-N4-C5 -173°; C2-N4-C5-C6 97°; N4-C5-C6-N7 113°; C6-N7-C8-C9 -74°; N7-C8-C9-O10 26°; hydrogen bond N4-H···O10 2.26 Å | 0.0 |
| 2 | C1-C2-N4-C5 179°; C2-N4-C5-C6 75°; N4-C5-C6-N7 -120°; C6-N7-C8-C9 180°; N7-C8-C9-O10 176°; hydrogen bond O11-H···N7 1.92 Å | 1.5 |
| 3 | C1-C2-N4-C5 -177°; C2-N4-C5-C6 -69°; N4-C5-C6-N7 177°; C6-N7-C8-C9 176°; N7-C8-C9-O10 -178°; hydrogen bond O11-H···N7 1.92 Å | 2.0 |
| 4 | C1-C2-N4-C5 179°; C2-N4-C5-C6 -79°; N4-C5-C6-N7 118°; C6-N7-C8-C9 73°; N7-C8-C9-O10 -27° | 2.9 |
| 5 | C1-C2-N4-C5 -177°; C2-N4-C5-C6 58°; N4-C5-C6-N7 59°; C6-N7-C8-C9 -94°; N7-C8-C9-O10 157°; hydrogen bond O11-H···N7 2.07 Å | 5.6 |